Computed conformers (isolated molecules, atoms numbered as in the SMILES, hydrogens last, from a machine-learned potential, ±0.4 kJ/mol):

**O=C1NC[C@H]1c1ccco1**

conformer	shape	relative energy (kJ/mol)
1	C4-C5-C6-C7 106°	0.00
2	C4-C5-C6-C7 -137°	0.53

**O=C[C@H]1C(=O)N[C@H]1OC(F)(F)F**

conformer	shape	relative energy (kJ/mol)
1	O1-C2-C3-C4 129°; N6-C7-O8-C9 -90°; C7-O8-C9-F10 53°	0.00
2	O1-C2-C3-C4 123°; N6-C7-O8-C9 -163°; C7-O8-C9-F10 -176°	3.44
3	O1-C2-C3-C4 7°; N6-C7-O8-C9 -89°; C7-O8-C9-F10 -67°	7.26

**O=C[C@H]1C(=O)N[C@@H]1OC(F)(F)F**

conformer	shape	relative energy (kJ/mol)
1	O1-C2-C3-C4 -99°; N6-C7-O8-C9 88°; C7-O8-C9-F10 65°	0.00
2	O1-C2-C3-C4 -94°; N6-C7-O8-C9 168°; C7-O8-C9-F10 56°	3.33
3	O1-C2-C3-C4 -97°; N6-C7-O8-C9 -32°; C7-O8-C9-F10 -169°	10.72

**O=C[C@H]1C(=O)N[C@@H]1c1ccco1**

conformer	shape	relative energy (kJ/mol)
1	O1-C2-C3-C4 -103°; N6-C7-C8-C9 125°	0.00
2	O1-C2-C3-C4 -98°; N6-C7-C8-C9 -11°	2.98
3	O1-C2-C3-C4 -105°; N6-C7-C8-C9 -110°	5.40

**O=C[C@H]1NC(=O)[C@@H]1C(F)(F)F**

conformer	shape	relative energy (kJ/mol)
1	O1-C2-C3-N4 6°; C5-C7-C8-F9 -47°	0.00
2	O1-C2-C3-N4 140°; C5-C7-C8-F9 -46°	2.69
3	O1-C2-C3-N4 -125°; C5-C7-C8-F9 74°	6.25

**O=C[C@H]1NC(=O)[C@H]1CCO**

conformer	shape	relative energy (kJ/mol)
1	O1-C2-C3-N4 6°; C5-C7-C8-C9 -68°; C7-C8-C9-O10 77°; C8-C9-O10-H19 -60°; hydrogen bond O10-H···O6 1.93 Å	0.00
2	O1-C2-C3-N4 161°; C5-C7-C8-C9 -69°; C7-C8-C9-O10 75°; C8-C9-O10-H19 -61°; hydrogen bond O10-H···O6 1.97 Å	0.63
3	O1-C2-C3-N4 1°; C5-C7-C8-C9 -172°; C7-C8-C9-O10 -58°; C8-C9-O10-H19 -179°	4.19
4	O1-C2-C3-N4 3°; C5-C7-C8-C9 -75°; C7-C8-C9-O10 -65°; C8-C9-O10-H19 169°	7.15
5	O1-C2-C3-N4 -13°; C5-C7-C8-C9 -177°; C7-C8-C9-O10 -64°; C8-C9-O10-H19 -83°	9.28